Calculated enthalpies of homolysis of C=Cc1ccc(CN)o1 (isolated molecules, 298.15 K, from a machine-learned potential, ±0.5 kcal/mol)

bond: radicals formed; enthalpy of homolysis (kcal/mol)
C-C: vinyl radical ([CH]=C) + NCc1cc[c]o1; 126.2
C-C: C=Cc1cc[c]o1 + [CH2]N; 104.8
C-N: [CH2]c1ccc(C=C)o1 + amino radical ([NH2]); 67.9
C-H: [CH]=Cc1ccc(CN)o1 + hydrogen atom ([H]); 112.7
C-H: C=[C]c1ccc(CN)o1 + hydrogen atom ([H]); 104.3
C-H: C=Cc1[c]cc(CN)o1 + hydrogen atom ([H]); 119.7
C-H: C=Cc1c[c]c(CN)o1 + hydrogen atom ([H]); 119.8
C-H: C=Cc1ccc([CH]N)o1 + hydrogen atom ([H]); 76.8
N-H: C=Cc1ccc(C[NH])o1 + hydrogen atom ([H]); 101.2